**Bond lengths and angles, computed (isolated molecules, atoms numbered as in the SMILES, hydrogens last)**

CC(C)(C)[C@@H]1CCC[C@H]1C=O:

bond: length (Å)
C1-C2: 1.529
C2-C3: 1.528
C2-C4: 1.529
C2-C5: 1.540
C5-C6: 1.539
C6-C7: 1.525
C7-C8: 1.526
C8-C9: 1.545
C9-C10: 1.509
C10=O11: 1.207
C9-C5: 1.544

angle: value (degrees)
C1-C2-C3: 109.1
C1-C2-C4: 108.6
C1-C2-C5: 108.9
C3-C2-C4: 108.9
C3-C2-C5: 112.7
C4-C2-C5: 108.6
C2-C5-C6: 116.0
C2-C5-C9: 115.1
C6-C5-C9: 105.0
C5-C6-C7: 104.1
C6-C7-C8: 102.4
C7-C8-C9: 103.3
C8-C9-C10: 109.2
C8-C9-C5: 106.3

COCNS(=O)(=O)CC#N:

bond: length (Å)
C1-O2: 1.420
O2-C3: 1.401
C3-N4: 1.450
N4-S5: 1.623
S5=O6: 1.422
S5=O7: 1.421
S5-C8: 1.800
C8-C9: 1.454
C9#N10: 1.156

angle: value (degrees)
C1-O2-C3: 113.0
O2-C3-N4: 114.4
C3-N4-S5: 120.3
N4-S5-O6: 107.9
N4-S5-O7: 106.8
N4-S5-C8: 106.2
O6-S5-O7: 122.9
O6-S5-C8: 104.9
O7-S5-C8: 107.2
S5-C8-C9: 110.9
C8-C9-N10: 176.6

COC(=O)[C@H]1CC[C@@H](C(C)C)CC1:

bond: length (Å)
C1-O2: 1.431
O2-C3: 1.345
C3=O4: 1.205
C3-C5: 1.515
C5-C6: 1.532
C6-C7: 1.525
C7-C8: 1.529
C8-C9: 1.537
C9-C10: 1.525
C9-C11: 1.526
C8-C12: 1.528
C12-C13: 1.527
C13-C5: 1.526

angle: value (degrees)
C1-O2-C3: 114.4
O2-C3-O4: 122.7
O2-C3-C5: 111.5
O4-C3-C5: 125.8
C3-C5-C6: 111.8
C3-C5-C13: 111.1
C6-C5-C13: 110.6
C5-C6-C7: 111.2
C6-C7-C8: 111.1
C7-C8-C9: 114.0
C7-C8-C12: 109.7
C9-C8-C12: 112.0
C8-C9-C10: 111.7
C8-C9-C11: 113.5

COC(=O)[C@H]1CC[C@H](C(C)C)CC1:

bond: length (Å)
C1-O2: 1.431
O2-C3: 1.346
C3=O4: 1.205
C3-C5: 1.507
C5-C6: 1.523
C6-C7: 1.525
C7-C8: 1.529
C8-C9: 1.537
C9-C10: 1.526
C9-C11: 1.525
C8-C12: 1.528
C12-C13: 1.525
C13-C5: 1.534

angle: value (degrees)
C1-O2-C3: 114.4
O2-C3-O4: 123.0
O2-C3-C5: 111.3
O4-C3-C5: 125.7
C3-C5-C6: 111.4
C3-C5-C13: 109.8
C6-C5-C13: 110.5
C5-C6-C7: 110.9
C6-C7-C8: 111.4
C7-C8-C9: 114.2
C7-C8-C12: 109.5
C9-C8-C12: 112.3
C8-C9-C10: 113.7
C8-C9-C11: 111.7

NNc1cncnc1F:

bond: length (Å)
N1-N2: 1.407
N2-C3: 1.384
C3:C4: 1.389
C4:N5: 1.342
N5:C6: 1.320
C6:N7: 1.345
N7:C8: 1.296
C8-F9: 1.334
C8:C3: 1.401

angle: value (degrees)
N1-N2-C3: 119.5
N2-C3-C4: 125.4
N2-C3-C8: 120.8
C4-C3-C8: 113.8
C3-C4-N5: 122.7
C4-N5-C6: 116.7
N5-C6-N7: 126.0
C6-N7-C8: 115.6
N7-C8-F9: 117.7
N7-C8-C3: 125.3
F9-C8-C3: 117.1

c1n[nH]nc1OC[C@@H]1CO[C@@H]2CCc3[nH]nnc3C[C@@H]2C1:

bond: length (Å)
C1:N2: 1.330
N2:N3: 1.318
N3:N4: 1.334
N4:C5: 1.327
C5-O6: 1.338
O6-C7: 1.431
C7-C8: 1.509
C8-C9: 1.519
C9-O10: 1.415
O10-C11: 1.422
C11-C12: 1.537
C12-C13: 1.532
C13-C14: 1.492
C14:N15: 1.353
N15:N16: 1.342
N16:N17: 1.301
N17:C18: 1.365
C18-C19: 1.492
C19-C20: 1.538
C20-C21: 1.527
C5:C1: 1.405
C21-C8: 1.522
C20-C11: 1.537
C18:C14: 1.376

angle: value (degrees)
N2-C1-C5: 107.8
C1-N2-N3: 103.7
N2-N3-N4: 116.6
N3-N4-C5: 102.3
N4-C5-O6: 124.3
N4-C5-C1: 109.6
O6-C5-C1: 126.1
C5-O6-C7: 114.9
O6-C7-C8: 108.0
C7-C8-C9: 111.7
C7-C8-C21: 110.2
C9-C8-C21: 108.1
C8-C9-O10: 111.2
C9-O10-C11: 114.4